## Computed deprotonation enthalpies (gas phase, 298.15 K, machine-learned potential, ±0.02 eV)

### C#CC1CCC(N)C1

| ion formed | atom | deprotonation enthalpy (eV) |
| --- | --- | --- |
| [C-]#CC1CCC(N)C1 | C | 16.387 |
| C#CC1CCC([NH-])C1 | N | 16.892 |

### C#CC1CCC(S(C)(=O)=O)C1

| ion formed | atom | deprotonation enthalpy (eV) |
| --- | --- | --- |
| C#CC1CCC(S([CH2-])(=O)=O)C1 | C | 15.770 |
| [C-]#CC1CCC(S(C)(=O)=O)C1 | C | 15.910 |
| C#CC1CC[C-](S(C)(=O)=O)C1 | C | 15.917 |

### C#CC1CCC(c2ccc(C#N)cc2)C1

| ion formed | atom | deprotonation enthalpy (eV) |
| --- | --- | --- |
| [C-]#CC1CCC(c2ccc(C#N)cc2)C1 | C | 15.966 |

### C#CCC1CCC(C#CC)C1

| ion formed | atom | deprotonation enthalpy (eV) |
| --- | --- | --- |
| [C-]#CCC1CCC(C#CC)C1 | C | 16.349 |

### C#CCC1CCC(C2CC2)C1

| ion formed | atom | deprotonation enthalpy (eV) |
| --- | --- | --- |
| [C-]#CCC1CCC(C2CC2)C1 | C | 16.342 |

### C#CCC1CCC(C=O)C1

| ion formed | atom | deprotonation enthalpy (eV) |
| --- | --- | --- |
| C#CCC1CC[C-](C=O)C1 | C | 15.708 |
| [C-]#CCC1CCC(C=O)C1 | C | 16.200 |